Relaxed molecules: calculated positions (Å); atoms in no particular order

21
C4H8BF3O5
O 2.449 -0.818 0.624
F -3.393 -0.924 -2.226
H -0.535 -1.819 0.118
F -1.554 -1.865 -2.840
H 2.104 2.059 0.390
F -2.558 -2.538 -1.069
H 0.344 -1.168 -1.299
O 0.467 1.229 -0.586
O -0.856 0.640 1.240
H 3.140 -1.070 1.242
H 1.247 3.079 -0.781
H -1.661 0.790 0.735
H 0.522 2.767 0.810
C -0.367 -0.943 -0.507
O -1.619 -0.520 -1.072
O 1.361 -0.072 2.582
C 1.119 2.340 0.005
C -2.263 -1.447 -1.788
C 0.144 0.212 0.332
B 1.389 -0.246 1.241
H 0.521 0.315 2.848

Bonds of each atom but hydrogen, with their lengths:
O1: H10 0.961, B20 1.353
F2: C18 1.320
F4: C18 1.336
F6: C18 1.340
O8: C17 1.417, C19 1.408
O9: H12 0.962, C19 1.417
C14: H3 1.089, H7 1.088, O15 1.437, C19 1.516
O15: C14 1.437, C18 1.337
O16: B20 1.353, H21 0.962
C17: H5 1.094, O8 1.417, H11 1.086, H13 1.089
C18: F2 1.320, F4 1.336, F6 1.340, O15 1.337
C19: O8 1.408, O9 1.417, C14 1.516, B20 1.608
B20: O1 1.353, O16 1.353, C19 1.608

SMILES: CO[C@@](O)(COC(F)(F)F)B(O)O

Atoms in the order of the SMILES: C17, O8, C19, O9, C14, O15, C18, F6, F4, F2, B20, O16, O1

---

17
C5H10N2
H 0.744 -0.091 1.471
C -0.512 -1.962 -0.174
C 0.777 1.690 0.264
H 0.375 -1.097 -2.268
H 0.224 3.358 -0.772
H -0.529 -2.651 -1.012
H -0.100 1.960 -1.535
H -1.006 -1.688 1.864
C 0.161 0.362 0.665
N 0.497 -0.318 -1.622
H -1.413 -3.336 1.143
C -1.002 -2.346 1.007
H 1.767 1.509 -0.165
H -0.842 0.540 1.060
N -0.117 2.418 -0.633
C 0.067 -0.637 -0.458
H 0.911 2.289 1.166

Bonds of each atom but hydrogen, with their lengths:
C2: H6 1.085, C12 1.335, C16 1.474
C3: C9 1.518, H13 1.094, N15 1.461, H17 1.091
C9: H1 1.093, C3 1.518, H14 1.093, C16 1.506
N10: H4 1.019, C16 1.281
C12: C2 1.335, H8 1.080, H11 1.081
N15: C3 1.461, H5 1.010, H7 1.012
C16: C2 1.474, C9 1.506, N10 1.281

Double bonds: C2=C12, N10=C16

SMILES: C=CC(=N)CCN

Atoms in the order of the SMILES: C12, C2, C16, N10, C9, C3, N15